**Isomers (calculated, gas phase, 298.15 K)**

**C9H15F2NO3S (±0.011 eV)**

isomer,relative enthalpy (eV)
COC(F)(F)[C@]12CSC[C@H](O)[C@H]1[C@@H](O)CN2,0.000
COC(F)(F)[C@]12CSC[C@H](O)[C@H]1[C@H](O)CN2,0.026
COC(F)(F)[C@]12CSC[C@H](O)[C@@H]1[C@@H](O)CN2,0.201
COC(F)(F)[C@]12CSC[C@H](O)[C@@H]1[C@H](O)CN2,0.241

**C11H9NO (±0.01 eV)**

isomer,relative enthalpy (eV)
C=C(/C=C\O)c1ccc(C#N)cc1,0.000
C=C(/C=C/O)c1ccc(C#N)cc1,0.039

**C10H13NO2 (±0.01 eV)**

isomer,relative enthalpy (eV)
NC/C=C(\O)COc1ccccc1,0.000
NC/C=C(/O)COc1ccccc1,0.256

**C6H10O5 (±0.009 eV)**

isomer,relative enthalpy (eV)
CC(=O)OC[C@H](O)[C@H](O)C=O,0.000
CC(=O)OC[C@H](O)[C@@H](O)C=O,0.013

**C10H13BrN4O4S2 (±0.013 eV)**

isomer,relative enthalpy (eV)
NC(=O)[C@H]1CN[C@@]2(Br)OC[C@H](S(N)(=O)=O)c3csnc3[C@H]12,0.000
NC(=O)[C@H]1CN[C@]2(Br)OC[C@H](S(N)(=O)=O)c3csnc3[C@H]12,0.075
NC(=O)[C@H]1CN[C@]2(Br)OC[C@@H](S(N)(=O)=O)c3csnc3[C@H]12,0.088
NC(=O)[C@H]1CN[C@]2(Br)OC[C@@H](S(N)(=O)=O)c3csnc3[C@@H]12,0.356

**C11H15NO3 (±0.03 eV)**

isomer,relative enthalpy (eV)
COC(=O)C[C@](N)(O)c1ccc(C)cc1,0.000
CO[C@](O)(Cc1ccc(C)cc1)C(N)=O,0.017
COC(=O)[C@H](CO)Cc1ccc(N)cc1,0.297
NC[C@H](O)C(=O)OCCc1ccccc1,0.385
COC[C@H](Nc1ccc(C)cc1)C(=O)O,0.598
COCN[C@H](Cc1ccccc1)C(=O)O,0.608
COc1ccc(C[C@](N)(O)C(C)=O)cc1,0.791
COC(=O)[C@H](N)Cc1ccc(OC)cc1,0.830
O=C(Cc1ccncc1)C[C@H](O)CCO,0.898
COc1cccc(C(=O)OCN(C)C)c1,1.083
CC(=O)COCOCc1ccc(N)cc1,1.312
COCC(=O)N(C)COc1ccccc1,1.435

**C13H16O3S2 (±0.012 eV)**

isomer,relative enthalpy (eV)
O=S(=O)(c1ccccc1)[C@H]1CC[C@@H]2CSCO[C@@H]21,0.000
O=S(=O)(c1ccccc1)[C@H]1CC[C@H]2CSCO[C@@H]21,0.021
O=S(=O)(c1ccccc1)[C@H]1CC[C@H]2CSCO[C@H]21,0.104
O=S(=O)(c1ccccc1)[C@H]1CC[C@@H]2CSCO[C@H]21,0.150

**C10H16F4N2O2 (±0.012 eV)**

isomer,relative enthalpy (eV)
C[C@H](COC(F)(F)F)N1CC[C@@H](NC(=O)CF)C1,0.000
C[C@H](COC(F)(F)F)N1CC[C@H](NC(=O)CF)C1,0.006